Computed conformers (isolated molecules, atoms numbered as in the SMILES, hydrogens last, ±0.004 eV)

COc1ccccc1C1CC1:

| conformer | shape | relative energy (eV) |
| --- | --- | --- |
| 1 | C1-O2-C3-C4 -1°; C7-C8-C9-C10 25° | 0.000 |
| 2 | C1-O2-C3-C4 0°; C7-C8-C9-C10 -144° | 0.034 |
| 3 | C1-O2-C3-C4 -104°; C7-C8-C9-C10 -51° | 0.139 |

COc1ccccc1CO:

| conformer | shape | relative energy (eV) |
| --- | --- | --- |
| 1 | C1-O2-C3-C4 -3°; C7-C8-C9-O10 -118°; C8-C9-O10-H20 -61° | 0.000 |
| 2 | C1-O2-C3-C4 -1°; C7-C8-C9-O10 8°; C8-C9-O10-H20 68° | 0.056 |
| 3 | C1-O2-C3-C4 1°; C7-C8-C9-O10 0°; C8-C9-O10-H20 179° | 0.064 |

COc1ccccc1Cc1ccccc1:

| conformer | shape | relative energy (eV) |
| --- | --- | --- |
| 1 | C1-O2-C3-C4 -6°; C7-C8-C9-C10 109°; C8-C9-C10-C11 130° | 0.000 |
| 2 | C1-O2-C3-C4 1°; C7-C8-C9-C10 -6°; C8-C9-C10-C11 93° | 0.002 |
| 3 | C1-O2-C3-C4 0°; C7-C8-C9-C10 102°; C8-C9-C10-C11 172° | 0.014 |
| 4 | C1-O2-C3-C4 3°; C7-C8-C9-C10 84°; C8-C9-C10-C11 72° | 0.019 |
| 5 | C1-O2-C3-C4 -2°; C7-C8-C9-C10 -84°; C8-C9-C10-C11 117° | 0.021 |